**Calculated enthalpies of homolysis of C#CCCCCCS(C)(=O)=O (gas phase, 298.15 K, machine-learned potential, ±2 kJ/mol)**

{"bond": "C-H", "radicals_formed": "[C]#CCCCCCS(C)(=O)=O + [H]", "enthalpy_of_homolysis_kj_per_mol": 558}
{"bond": "C-C", "radicals_formed": "[C]#C + [CH2]CCCCS(C)(=O)=O", "enthalpy_of_homolysis_kj_per_mol": 525}
{"bond": "C-H", "radicals_formed": "C#CCCCCCS([CH2])(=O)=O + [H]", "enthalpy_of_homolysis_kj_per_mol": 438}
{"bond": "C-H", "radicals_formed": "C#CCCCC[CH]S(C)(=O)=O + [H]", "enthalpy_of_homolysis_kj_per_mol": 421}
{"bond": "C-H", "radicals_formed": "C#CC[CH]CCCS(C)(=O)=O + [H]", "enthalpy_of_homolysis_kj_per_mol": 418}
{"bond": "C-H", "radicals_formed": "C#CCC[CH]CCS(C)(=O)=O + [H]", "enthalpy_of_homolysis_kj_per_mol": 416}
{"bond": "C-H", "radicals_formed": "C#CCCC[CH]CS(C)(=O)=O + [H]", "enthalpy_of_homolysis_kj_per_mol": 410}
{"bond": "C-C", "radicals_formed": "C#CCCC[CH2] + [CH2]S(C)(=O)=O", "enthalpy_of_homolysis_kj_per_mol": 388}
{"bond": "C-C", "radicals_formed": "C#CC[CH2] + [CH2]CCS(C)(=O)=O", "enthalpy_of_homolysis_kj_per_mol": 379}
{"bond": "C-H", "radicals_formed": "C#C[CH]CCCCS(C)(=O)=O + [H]", "enthalpy_of_homolysis_kj_per_mol": 374}
{"bond": "C-C", "radicals_formed": "C#CCC[CH2] + [CH2]CS(C)(=O)=O", "enthalpy_of_homolysis_kj_per_mol": 371}
{"bond": "C-C", "radicals_formed": "C#C[CH2] + [CH2]CCCS(C)(=O)=O", "enthalpy_of_homolysis_kj_per_mol": 330}
{"bond": "C-S", "radicals_formed": "C#CCCCC[CH2] + C[S](=O)=O", "enthalpy_of_homolysis_kj_per_mol": 303}
{"bond": "C-S", "radicals_formed": "C#CCCCCC[S](=O)=O + [CH3]", "enthalpy_of_homolysis_kj_per_mol": 300}